**Bond lengths and angles, calculated (gas phase, atoms numbered as in the SMILES, hydrogens last)**

**C#CN1CC[C@@H](CN)CC1=O**

bond,length (Å)
C1#C2,1.204
C2-N3,1.353
N3-C4,1.472
C4-C5,1.512
C5-C6,1.518
C6-C7,1.521
C7-N8,1.461
C6-C9,1.521
C9-C10,1.512
C10=O11,1.210
C10-N3,1.390

angle,value (degrees)
C1-C2-N3,176.1
C2-N3-C4,116.2
C2-N3-C10,118.0
C4-N3-C10,125.2
N3-C4-C5,111.7
C4-C5-C6,110.1
C5-C6-C7,112.6
C5-C6-C9,108.3
C7-C6-C9,110.6
C6-C7-N8,110.7
C6-C9-C10,115.5
C9-C10-O11,121.9
C9-C10-N3,116.8
O11-C10-N3,121.2

**C#CN1CC[C@@H](Cc2ccccc2)CC1=O**

bond,length (Å)
C1#C2,1.204
C2-N3,1.353
N3-C4,1.471
C4-C5,1.513
C5-C6,1.519
C6-C7,1.530
C7-C8,1.504
C8:C9,1.396
C9:C10,1.389
C10:C11,1.392
C11:C12,1.389
C12:C13,1.392
C6-C14,1.522
C14-C15,1.512
C15=O16,1.210
C15-N3,1.390
C13:C8,1.394

angle,value (degrees)
C1-C2-N3,175.9
C2-N3-C4,116.0
C2-N3-C15,118.1
C4-N3-C15,125.1
N3-C4-C5,111.9
C4-C5-C6,110.1
C5-C6-C7,112.8
C5-C6-C14,108.1
C7-C6-C14,110.6
C6-C7-C8,112.8
C7-C8-C9,120.2
C7-C8-C13,121.3
C9-C8-C13,118.5
C8-C9-C10,120.9